Bond dissociation enthalpy by substituent, computed (gas phase, 298.15 K, machine-learned potential, ±0.6 kcal/mol)

| substituent | molecule | product | bond dissociation enthalpy (kcal/mol) |
| --- | --- | --- | --- |
| methylthio | CSc1ccccc1Cc1ccccc1 | CSc1cc[c]cc1Cc1ccccc1 + [H] | 112.7 |
| cyclopropyl | c1ccc(Cc2ccccc2C2CC2)cc1 | [c]1ccc(C2CC2)c(Cc2ccccc2)c1 + [H] | 112.7 |
| acetyl | CC(=O)c1ccccc1Cc1ccccc1 | CC(=O)c1cc[c]cc1Cc1ccccc1 + [H] | 112.7 |
| dimethylamino | CN(C)c1ccccc1Cc1ccccc1 | CN(C)c1cc[c]cc1Cc1ccccc1 + [H] | 112.7 |
| cyano | N#Cc1ccccc1Cc1ccccc1 | N#Cc1cc[c]cc1Cc1ccccc1 + [H] | 112.9 |
| tert-butyl | CC(C)(C)c1ccccc1Cc1ccccc1 | CC(C)(C)c1cc[c]cc1Cc1ccccc1 + [H] | 112.9 |
| mercapto | Sc1ccccc1Cc1ccccc1 | Sc1cc[c]cc1Cc1ccccc1 + [H] | 113.0 |
| chloro | Clc1ccccc1Cc1ccccc1 | Clc1cc[c]cc1Cc1ccccc1 + [H] | 113.1 |
| acetoxy | CC(=O)Oc1ccccc1Cc1ccccc1 | CC(=O)Oc1cc[c]cc1Cc1ccccc1 + [H] | 113.2 |
| acetamido | CC(=O)Nc1ccccc1Cc1ccccc1 | CC(=O)Nc1cc[c]cc1Cc1ccccc1 + [H] | 113.2 |
| methoxy | COc1ccccc1Cc1ccccc1 | COc1cc[c]cc1Cc1ccccc1 + [H] | 113.4 |
| amino | Nc1ccccc1Cc1ccccc1 | Nc1cc[c]cc1Cc1ccccc1 + [H] | 113.5 |

| substituent | molecule | product | bond dissociation enthalpy (kcal/mol) |
| --- | --- | --- | --- |
| trimethylsilyl | CC(=O)OCC(=O)[Si](C)(C)C | CC(=O)O[CH]C(=O)[Si](C)(C)C + [H] | 88.6 |
| methylsulfonyl | CC(=O)OCC(=O)S(C)(=O)=O | CC(=O)O[CH]C(=O)S(C)(=O)=O + [H] | 88.7 |
| H | CC(=O)OCC=O | CC(=O)O[CH]C=O + [H] | 88.8 |
| aminomethyl | CC(=O)OCC(=O)CN | CC(=O)O[CH]C(=O)CN + [H] | 89.7 |
| fluoromethyl | CC(=O)OCC(=O)CF | CC(=O)O[CH]C(=O)CF + [H] | 89.8 |
| carboxymethyl | CC(=O)OCC(=O)CC(=O)O | CC(=O)O[CH]C(=O)CC(=O)O + [H] | 89.8 |
| cyanomethyl | CC(=O)OCC(=O)CC#N | CC(=O)O[CH]C(=O)CC#N + [H] | 89.9 |
| 4-(trifluoromethyl)phenyl | CC(=O)OCC(=O)c1ccc(C(F)(F)F)cc1 | CC(=O)O[CH]C(=O)c1ccc(C(F)(F)F)cc1 + [H] | 90.0 |
| 4-nitrophenyl | CC(=O)OCC(=O)c1ccc([N+](=O)[O-])cc1 | CC(=O)O[CH]C(=O)c1ccc([N+](=O)[O-])cc1 + [H] | 90.4 |
| 4-methylphenyl | CC(=O)OCC(=O)c1ccc(C)cc1 | CC(=O)O[CH]C(=O)c1ccc(C)cc1 + [H] | 90.6 |
| ethyl | CCC(=O)COC(C)=O | CCC(=O)[CH]OC(C)=O + [H] | 90.8 |
| methylthio | CSC(=O)COC(C)=O | CSC(=O)[CH]OC(C)=O + [H] | 91.6 |